Bond lengths and angles, computed (isolated molecules, atoms numbered as in the SMILES, hydrogens last)

**CC(=O)NN1CC[C@@H](C)C1**

bond	length (Å)
C1-C2	1.509
C2=O3	1.219
C2-N4	1.361
N4-N5	1.390
N5-C6	1.473
C6-C7	1.518
C7-C8	1.530
C8-C9	1.516
C8-C10	1.528
C10-N5	1.482
C1-H11	1.088
C1-H12	1.088
C1-H13	1.087
N4-H14	1.003
C6-H15	1.093
C6-H16	1.089
C7-H17	1.088
C7-H18	1.093
C8-H19	1.092
C9-H20	1.090
C9-H21	1.091
C9-H22	1.090
C10-H23	1.093
C10-H24	1.088

angle	value (degrees)
C1-C2-O3	122.6
C1-C2-N4	114.9
O3-C2-N4	122.5
C2-N4-N5	123.6
N4-N5-C6	113.3
N4-N5-C10	114.6
C6-N5-C10	109.0
N5-C6-C7	102.7
C6-C7-C8	102.5
C7-C8-C9	114.5
C7-C8-C10	102.4
C9-C8-C10	113.8
C8-C10-N5	105.7

**CC(=O)NN1CC[C@@H](C=O)C1**

bond	length (Å)
C1-C2	1.504
C2=O3	1.215
C2-N4	1.373
N4-N5	1.388
N5-C6	1.459
C6-C7	1.528
C7-C8	1.555
C8-C9	1.512
C9=O10	1.205
C8-C11	1.520
C11-N5	1.462
C1-H12	1.084
C1-H13	1.089
C1-H14	1.088
N4-H15	1.015
C6-H16	1.100
C6-H17	1.087
C7-H18	1.090
C7-H19	1.086
C8-H20	1.092
C9-H21	1.106
C11-H22	1.087
C11-H23	1.099

angle	value (degrees)
C1-C2-O3	123.9
C1-C2-N4	116.1
O3-C2-N4	120.0
C2-N4-N5	121.6
N4-N5-C6	112.7
N4-N5-C11	113.9
C6-N5-C11	104.7
N5-C6-C7	102.8
C6-C7-C8	104.1
C7-C8-C9	110.3
C7-C8-C11	104.6
C9-C8-C11	112.0
C8-C9-O10	124.9
C8-C11-N5	101.7

**CC(=O)NN1CC[C@@H](N(C)C)C1**

bond	length (Å)
C1-C2	1.509
C2=O3	1.218
C2-N4	1.362
N4-N5	1.390
N5-C6	1.470
C6-C7	1.517
C7-C8	1.529
C8-N9	1.456
N9-C10	1.454
N9-C11	1.453
C8-C12	1.532
C12-N5	1.479
C1-H13	1.088
C1-H14	1.087
C1-H15	1.088
N4-H16	1.003
C6-H17	1.093
C6-H18	1.089
C7-H19	1.092
C7-H20	1.088
C8-H21	1.103
C10-H22	1.089
C10-H23	1.088
C10-H24	1.101
C11-H25	1.089
C11-H26	1.087
C11-H27	1.102
C12-H28	1.088
C12-H29	1.092

angle	value (degrees)
C1-C2-O3	122.7
C1-C2-N4	114.8
O3-C2-N4	122.5
C2-N4-N5	123.7
N4-N5-C6	113.5
N4-N5-C12	114.5
C6-N5-C12	109.1
N5-C6-C7	102.5
C6-C7-C8	102.4
C7-C8-N9	113.8
C7-C8-C12	102.9
N9-C8-C12	112.2
C8-N9-C10	110.1
C8-N9-C11	110.9

**CC(=O)NN1CC[C@@H](S)C1**

bond	length (Å)
C1-C2	1.507
C2=O3	1.220
C2-N4	1.360
N4-N5	1.389
N5-C6	1.469
C6-C7	1.516
C7-C8	1.534
C8-S9	1.820
C8-C10	1.535
C10-N5	1.482
C1-H11	1.087
C1-H12	1.088
C1-H13	1.088
N4-H14	1.004
C6-H15	1.089
C6-H16	1.093
C7-H17	1.086
C7-H18	1.092
C8-H19	1.088
S9-H20	1.341
C10-H21	1.091
C10-H22	1.088

angle	value (degrees)
C1-C2-O3	122.3
C1-C2-N4	115.0
O3-C2-N4	122.8
C2-N4-N5	124.3
N4-N5-C6	114.6
N4-N5-C10	114.5
C6-N5-C10	109.4
N5-C6-C7	101.5
C6-C7-C8	102.7
C7-C8-S9	113.0
C7-C8-C10	103.4
S9-C8-C10	112.9
C8-C10-N5	105.0

**CC(=O)NN1CC[C@@H]([N+](=O)[O-])C1**

bond	length (Å)
C1-C2	1.506
C2=O3	1.219
C2-N4	1.363
N4-N5	1.390
N5-C6	1.477
C6-C7	1.520
C7-C8	1.524
C8-N9	1.496
N9=O10	1.222
N9-O11	1.221
C8-C12	1.525
C12-N5	1.480
C1-H13	1.088
C1-H14	1.087
C1-H15	1.088
N4-H16	1.004
C6-H17	1.088
C6-H18	1.091
C7-H19	1.087
C7-H20	1.089
C8-H21	1.084
C12-H22	1.086
C12-H23	1.089

angle	value (degrees)
C1-C2-O3	122.9
C1-C2-N4	115.2
O3-C2-N4	121.9
C2-N4-N5	122.9
N4-N5-C6	112.8
N4-N5-C12	114.0
C6-N5-C12	109.3
N5-C6-C7	103.9
C6-C7-C8	101.7
C7-C8-N9	111.5
C7-C8-C12	103.2
N9-C8-C12	111.7
C8-N9-O10	117.6
C8-N9-O11	117.4

**CC(=O)O[C@@H]1CCN(C#N)C1**

bond	length (Å)
C1-C2	1.497
C2=O3	1.203
C2-O4	1.352
O4-C5	1.438
C5-C6	1.519
C6-C7	1.521
C7-N8	1.472
N8-C9	1.331
C9#N10	1.163
N8-C11	1.475
C11-C5	1.523
C1-H12	1.088
C1-H13	1.088
C1-H14	1.084
C5-H15	1.086
C6-H16	1.086
C6-H17	1.090
C7-H18	1.092
C7-H19	1.087
C11-H20	1.090
C11-H21	1.087

angle	value (degrees)
C1-C2-O3	126.0
C1-C2-O4	111.0
O3-C2-O4	123.0
C2-O4-C5	115.1
O4-C5-C6	106.2
O4-C5-C11	110.6
C6-C5-C11	103.9
C5-C6-C7	103.1
C6-C7-N8	101.8
C7-N8-C9	119.0
C7-N8-C11	111.6
C9-N8-C11	119.2
N8-C9-N10	178.7
N8-C11-C5	103.7